## Computed enthalpies of isomers (isolated molecules, 298.15 K)

### C10H11F3N4O4 (±0.3 kcal/mol)

isomer: ΔH relative to the lowest isomer listed (kcal/mol)
- O=C[C@@H]1CC[C@H](OC(=O)n2nnc(OC(F)(F)F)n2)CC1: 0.5
- O=C[C@@H]1CC[C@@H](OC(=O)n2nnc(OC(F)(F)F)n2)CC1: 0.0

### C16H20O (±0.7 kcal/mol)

- C=CC[C@H](C=C)OC/C=C/Cc1ccccc1: 28.1
- CC(C)(C)[C@@H]1C=C[C@@H](Oc2ccccc2)C=C1: 0.0